Reaction enthalpies from bond strengths, calculated (isolated molecules, 298.15 K, bond dissociation enthalpies in kcal/mol, from a machine-learned potential, ±0.5 kcal/mol)

Cc1cccc(-c2ccc([N+](=O)[O-])cc2)c1 + N → N[N+](=O)[O-] + Cc1cccc(-c2ccccc2)c1; broken N-C in Cc1cccc(-c2ccc([N+](=O)[O-])cc2)c1 74.3, N-H in N 107.2; formed N-N in N[N+](=O)[O-] 51.5, C-H in Cc1cccc(-c2ccccc2)c1 112.9; ΔH 181.5 - 164.4 = 17.1 kcal/mol

Cc1cccc(C(F)(F)F)c1 + Cl → Cc1cc(Cl)cc(C(F)(F)F)c1 + [H][H]; broken C-H in Cc1cccc(C(F)(F)F)c1 113.1, Cl-H in Cl 103.0; formed C-Cl in Cc1cc(Cl)cc(C(F)(F)F)c1 96.6, H-H in [H][H] 104.1; ΔH 216.1 - 200.7 = 15.4 kcal/mol

Cc1cccc(C(N)=O)c1 + OO → NC(=O)c1cccc(O)c1 + CO; broken C-C in Cc1cccc(C(N)=O)c1 103.5, O-O in OO 50.1; formed C-O in NC(=O)c1cccc(O)c1 112.2, C-O in CO 91.8; ΔH 153.6 - 204.0 = -50.4 kcal/mol